# Calculated isomers (gas phase, 298.15 K)

## C7H8N2S (±1.9 kJ/mol)

| isomer | ΔH relative to the lowest isomer listed (kJ/mol) |
| --- | --- |
| NCC(=S)c1ccncc1 | 0.0 |
| c1csc([C@@H]2CCN=N2)c1 | 65.7 |

## C7H11N3O (±2 kJ/mol)

| isomer | ΔH relative to the lowest isomer listed (kJ/mol) |
| --- | --- |
| C=C(C)[C@@H](N)C(=O)NCC#N | 0.0 |
| CN(C)[C@@H]1CC(=O)N(C#N)C1 | 28.1 |
| CC(C)CC(=O)c1c[nH]nn1 | 37.4 |
| COC[C@@](N)(C#N)CCC#N | 58.6 |
| [N-]=[N+]=N[C@@H]1CCC[C@@H](C=O)C1 | 122.1 |

## C8H12N2O2 (±0.9 kJ/mol)

| isomer | ΔH relative to the lowest isomer listed (kJ/mol) |
| --- | --- |
| CO/C(CC#N)=N\CCC(C)=O | 23.5 |
| CO/C(CC#N)=N/CCC(C)=O | 0.0 |

## C5H8O4 (±1.7 kJ/mol)

| isomer | ΔH relative to the lowest isomer listed (kJ/mol) |
| --- | --- |
| CC(=O)CC(=O)C(O)O | 43.2 |
| O=CCC(=O)[C@@H](O)CO | 92.3 |
| CC(=O)O[C@@H](O)C(C)=O | 0.0 |
| CC(=O)[C@@H](O)C(=O)CO | 63.3 |

## C2H6O5S (±1.5 kJ/mol)

| isomer | ΔH relative to the lowest isomer listed (kJ/mol) |
| --- | --- |
| O=S(=O)(O)OCCO | 0.0 |
| COS(=O)(=O)OCO | 31.8 |
| COCOS(=O)(=O)O | 35.0 |

## C10H16N4O3S2 (±3 kJ/mol)

| isomer | ΔH relative to the lowest isomer listed (kJ/mol) |
| --- | --- |
| O=S(=O)(N[C@@H]1N[C@@H]2CC[C@@H]2C[C@H]1NO)c1nccs1 | 193.8 |
| NS(=O)(=O)c1cncnc1[C@@H](O)[C@H]1CCSCNC1 | 0.0 |